Conformers (calculated, isolated molecules, atoms numbered as in the SMILES, hydrogens last, from a machine-learned potential, ±0.004 eV)

CN1CCC(CC[C@@]2(C)CC[C@H](NN)OC[C@H]2NN)CC1

conformer,shape,relative energy (eV)
1,C4-C5-C6-C7 89°; C5-C6-C7-C8 -78°; C6-C7-C8-C9 -36°; C11-C12-N13-N14 -176°; C12-N13-N14-H43 -89°; C1 on N2 equatorial; C6 on C5 equatorial,0.000
2,C4-C5-C6-C7 177°; C5-C6-C7-C8 -166°; C6-C7-C8-C9 -55°; C11-C12-N13-N14 -177°; C12-N13-N14-H43 31°; C1 on N2 axial; C6 on C5 axial,0.005
3,C4-C5-C6-C7 -173°; C5-C6-C7-C8 176°; C6-C7-C8-C9 -51°; C11-C12-N13-N14 65°; C12-N13-N14-H43 89°; C1 on N2 axial; C6 on C5 equatorial,0.021
4,C4-C5-C6-C7 -174°; C5-C6-C7-C8 177°; C6-C7-C8-C9 -55°; C11-C12-N13-N14 -176°; C12-N13-N14-H43 -88°; C1 on N2 axial; C6 on C5 equatorial; hydrogen bond N19-H···O15 2.05 Å,0.038
5,C4-C5-C6-C7 -173°; C5-C6-C7-C8 174°; C6-C7-C8-C9 -163°; C11-C12-N13-N14 -177°; C12-N13-N14-H43 -89°; C1 on N2 axial; C6 on C5 equatorial,0.090

CC(C)(C)COC(=O)/C=C/C1CC1

conformer,shape,relative energy (eV)
1,C1-C2-C5-O6 180°; C2-C5-O6-C7 -180°; C5-O6-C7-O8 0°; O6-C7-C9-C10 180°; C9-C10-C11-C12 146°,0.000
2,C1-C2-C5-O6 179°; C2-C5-O6-C7 105°; C5-O6-C7-O8 3°; O6-C7-C9-C10 3°; C9-C10-C11-C12 148°,0.037
3,C1-C2-C5-O6 -180°; C2-C5-O6-C7 180°; C5-O6-C7-O8 0°; O6-C7-C9-C10 180°; C9-C10-C11-C12 -35°,0.074
4,C1-C2-C5-O6 63°; C2-C5-O6-C7 -107°; C5-O6-C7-O8 -1°; O6-C7-C9-C10 179°; C9-C10-C11-C12 -36°,0.085

CO[C@@H]1C[C@@H](NC(C)=O)C(=O)O1

conformer,shape,relative energy (eV)
1,C1-O2-C3-C4 -179°; C4-C5-N6-C7 -73°; C5-N6-C7-C8 -171°,0.000
2,C1-O2-C3-C4 -180°; C4-C5-N6-C7 -75°; C5-N6-C7-C8 -171°,0.009
3,C1-O2-C3-C4 -180°; C4-C5-N6-C7 68°; C5-N6-C7-C8 170°,0.052
4,C1-O2-C3-C4 53°; C4-C5-N6-C7 -74°; C5-N6-C7-C8 -171°,0.126
5,C1-O2-C3-C4 -86°; C4-C5-N6-C7 -73°; C5-N6-C7-C8 -171°,0.145

CO[C@@H]1C[C@H](NC(C)=O)C(=O)O1

conformer,shape,relative energy (eV)
1,C1-O2-C3-C4 -175°; C4-C5-N6-C7 76°; C5-N6-C7-C8 171°,0.000
2,C1-O2-C3-C4 -175°; C4-C5-N6-C7 75°; C5-N6-C7-C8 173°,0.008
3,C1-O2-C3-C4 -178°; C4-C5-N6-C7 74°; C5-N6-C7-C8 172°,0.072
4,C1-O2-C3-C4 54°; C4-C5-N6-C7 75°; C5-N6-C7-C8 171°,0.104
5,C1-O2-C3-C4 -176°; C4-C5-N6-C7 -69°; C5-N6-C7-C8 -169°,0.118

Cc1ccc(C[C@@H](CO)c2ccco2)cc1

conformer,shape,relative energy (eV)
1,C4-C5-C6-C7 89°; C5-C6-C7-C8 176°; C6-C7-C8-O9 -174°; C7-C8-O9-H27 -54°; C6-C7-C10-C11 122°,0.000
2,C4-C5-C6-C7 85°; C5-C6-C7-C8 61°; C6-C7-C8-O9 54°; C7-C8-O9-H27 55°; C6-C7-C10-C11 113°,0.010
3,C4-C5-C6-C7 -85°; C5-C6-C7-C8 176°; C6-C7-C8-O9 56°; C7-C8-O9-H27 55°; C6-C7-C10-C11 114°,0.016
4,C4-C5-C6-C7 95°; C5-C6-C7-C8 -60°; C6-C7-C8-O9 -58°; C7-C8-O9-H27 -179°; C6-C7-C10-C11 -114°,0.038
5,C4-C5-C6-C7 -67°; C5-C6-C7-C8 170°; C6-C7-C8-O9 61°; C7-C8-O9-H27 58°; C6-C7-C10-C11 -33°,0.054

CC(=O)OCC(=O)[C@@H](O)c1ccccc1

conformer,shape,relative energy (eV)
1,C1-C2-O4-C5 -176°; C2-O4-C5-C6 67°; O4-C5-C6-O7 19°; C5-C6-C8-O9 -174°; C6-C8-O9-H22 -10°; hydrogen bond O9-H···O7 2.00 Å,0.000
2,C1-C2-O4-C5 174°; C2-O4-C5-C6 -73°; O4-C5-C6-O7 -2°; C5-C6-C8-O9 -180°; C6-C8-O9-H22 -2°; hydrogen bond O9-H···O7 1.98 Å,0.034
3,C1-C2-O4-C5 174°; C2-O4-C5-C6 -74°; O4-C5-C6-O7 0°; C5-C6-C8-O9 -179°; C6-C8-O9-H22 -3°; hydrogen bond O9-H···O7 1.99 Å,0.035
4,C1-C2-O4-C5 179°; C2-O4-C5-C6 -60°; O4-C5-C6-O7 -44°; C5-C6-C8-O9 -44°; C6-C8-O9-H22 -41°; hydrogen bond O9-H···O3 2.02 Å,0.048
5,C1-C2-O4-C5 -177°; C2-O4-C5-C6 158°; O4-C5-C6-O7 157°; C5-C6-C8-O9 180°; C6-C8-O9-H22 1°; hydrogen bond O9-H···O7 1.98 Å,0.060